Geometry and vibrations, calculated (gas phase, Å, at the energy minimum):

**CC(C)(C)c1cc(S)c2ccnnc2c1, C12H14N2S**

29
C12H14N2S
H 0.6617 2.9166 -3.2793
H 1.1033 -1.7157 3.3147
C -0.1649 1.2244 -4.2978
C -0.8545 -2.3627 1.5795
N -0.7505 -0.6560 -3.1129
S 1.3173 3.4295 -0.5781
H 1.8185 -1.7712 1.6986
C -0.2085 -0.9918 1.7564
H 2.3008 3.2823 -1.4750
H -0.2619 -3.0042 0.9274
C 0.5070 1.0485 0.4321
H -2.0743 -0.0232 2.3052
C -0.0790 -0.2525 0.4323
C 0.6583 1.7900 -0.7095
N -0.6642 -0.0362 -4.2545
H -0.9136 -1.7647 -0.8527
H 1.6807 -0.2342 2.5550
C 0.2200 1.2565 -1.9575
C 1.1851 -1.1857 2.3651
C 0.2837 1.9081 -3.1962
C -1.0741 -0.1656 2.7145
H -0.6426 0.8165 2.9053
C -0.4770 -0.7814 -0.7665
H -1.8593 -2.2815 1.1649
H -1.1648 -0.6828 3.6703
H -0.1461 1.6619 -5.2851
H 0.8588 1.4715 1.3631
C -0.3289 -0.0442 -1.9697
H -0.9311 -2.8521 2.5503

Harmonic vibrations (cm^-1): 45, 78, 116, 151, 169, 185, 212, 222, 248, 268, 276, 317, 331, 339, 386, 389, 417, 424, 506, 515, 526, 555, 605, 658, 690, 733, 807, 827, 856, 873, 909, 925, 930, 947, 954, 958, 965, 992, 1013, 1049, 1053, 1060, 1118, 1128, 1196, 1243, 1246, 1252, 1278, 1296, 1326, 1400, 1402, 1417, 1425, 1432, 1440, 1488, 1491, 1495, 1509, 1514, 1519, 1528, 1580, 1618, 1659, 2687, 3031, 3032, 3036, 3108, 3109, 3112, 3115, 3116, 3117, 3192, 3199, 3215, 3222
Zero-point energy: 6.371 eV
Entropy at 298.15 K (vibrations below 60 cm^-1 counted as 60): 486.7 J/(mol K)
Rotational constants (GHz): 0.794, 0.403, 0.284

**CC(C)(C)c1cc([Si](C)(C)C)ccc1OC/C=N/O, C15H25NO2Si**

44
C15H25NO2Si
H 3.0162 -2.4450 0.2313
H 2.2055 1.9636 -1.4759
C -0.9340 0.3691 1.5326
H 0.1860 0.2627 -4.1183
C 0.0374 -0.1791 -3.1315
H -0.4105 -1.2035 2.9118
H -1.0181 -0.4352 -3.0313
Si -2.1350 1.2161 2.6880
H -0.1243 2.8878 -1.5768
H -3.6789 3.1267 2.4589
C 2.3986 -2.6840 -0.6400
H -0.6855 1.0440 4.6939
C 3.2555 -3.1369 -1.7700
C -1.2166 1.8513 4.1872
H 0.6213 -1.0929 -3.0723
H -0.4806 2.6045 3.9030
C -3.4282 -0.0157 3.2397
H 2.0711 1.6569 -3.2102
N 3.1239 -4.3340 -2.1796
C 0.2063 0.2510 -0.6569
H -0.1743 2.4703 -3.2873
C -0.3813 2.0984 -2.2837
H -3.4916 2.3034 0.9124
H 3.8073 -5.5133 -3.4438
C 0.4453 0.8324 -2.0519
O 1.7202 -1.5208 -1.0827
C -0.6764 0.8506 0.2407
C 0.8622 -0.9142 -0.2084
C 1.9206 1.2201 -2.2215
H -1.9024 2.3030 4.9060
C -0.2546 -0.7812 1.9258
C -2.9563 2.6406 1.8012
H -2.9694 -0.8731 3.7350
H 1.1397 -2.3120 1.4048
C 0.6342 -1.4202 1.0686
H 3.9741 -2.4574 -2.2191
H -3.9988 -0.3906 2.3893
H -1.4521 1.9048 -2.2155
H -2.2314 3.3953 1.4930
H -4.1274 0.4391 3.9435
H 2.5773 0.3609 -2.1223
O 4.0224 -4.6071 -3.2129
H -1.1967 1.7415 -0.0792
H 1.6990 -3.4783 -0.3755

Harmonic vibrations (cm^-1): 10, 22, 43, 55, 82, 84, 94, 119, 126, 157, 165, 173, 176, 182, 185, 200, 203, 225, 231, 239, 278, 280, 312, 337, 354, 358, 362, 364, 394, 401, 416, 445, 502, 520, 567, 604, 612, 636, 674, 675, 701, 702, 741, 760, 770, 776, 820, 832, 860, 862, 864, 907, 912, 924, 948, 953, 960, 963, 970, 1043, 1046, 1057, 1076, 1124, 1156, 1162, 1185, 1242, 1243, 1262, 1267, 1280, 1286, 1287, 1294, 1298, 1308, 1336, 1389, 1395, 1398, 1409, 1427, 1458, 1458, 1459, 1460, 1470, 1471, 1477, 1484, 1497, 1500, 1505, 1512, 1516, 1533, 1535, 1607, 1635, 1710, 3014, 3025, 3026, 3026, 3028, 3030, 3035, 3082, 3097, 3099, 3106, 3107, 3108, 3109, 3109, 3110, 3112, 3113, 3140, 3148, 3150, 3155, 3205, 3217, 3843
Zero-point energy: 10.138 eV
Entropy at 298.15 K (vibrations below 60 cm^-1 counted as 60): 664.4 J/(mol K)
Rotational constants (GHz): 0.581, 0.158, 0.134

**CC(C)(C)c1cc2[nH]ccc2c(S(N)(=O)=O)n1, C11H15N3O2S**

32
C11H15N3O2S
C -2.7751 0.8324 0.3434
N 1.5843 3.2074 -0.9583
H 1.4411 -3.8428 -0.4787
H 0.6255 3.3216 -0.6554
C -0.5332 -0.2247 0.3846
H 3.3448 -3.4411 -2.0597
H -3.6186 1.1737 0.9449
H -0.4853 0.7848 2.9358
H -2.3593 1.6828 -0.1930
H -0.7987 2.0826 1.7772
H -2.0759 1.5561 2.8838
C 2.7280 -1.3183 -1.9848
C -1.2363 1.2192 2.2746
N 1.6676 -2.9342 -0.8355
H 3.4221 -0.8019 -2.6214
C -1.7159 0.1918 1.2452
O 0.8492 2.1636 -3.0591
H 2.2222 3.1394 -0.1772
H -2.7168 -1.7422 1.2846
H -3.1448 0.1145 -0.3896
H -3.1776 -0.6409 2.5784
C -0.0906 -1.5356 0.2851
S 1.7329 1.9349 -1.9665
C 1.0980 0.5333 -1.0661
H -0.5750 -2.3349 0.8245
N 0.0638 0.7876 -0.2892
O 3.1288 1.7195 -2.1687
C 2.7036 -2.6525 -1.7078
C 1.0071 -1.7782 -0.5384
H -1.6248 -1.4680 2.6537
C -2.3376 -0.9918 1.9792
C 1.6466 -0.7380 -1.2455

Harmonic vibrations (cm^-1): 28, 38, 82, 105, 112, 184, 204, 226, 235, 241, 263, 281, 292, 301, 327, 343, 348, 352, 408, 418, 441, 448, 493, 519, 534, 589, 610, 638, 651, 706, 709, 756, 759, 801, 840, 872, 874, 895, 906, 924, 949, 956, 963, 1002, 1051, 1052, 1088, 1107, 1122, 1138, 1197, 1233, 1247, 1254, 1264, 1308, 1342, 1359, 1393, 1398, 1417, 1422, 1426, 1474, 1483, 1494, 1495, 1500, 1506, 1512, 1532, 1548, 1600, 1602, 1659, 3027, 3030, 3034, 3102, 3105, 3106, 3111, 3126, 3131, 3216, 3264, 3288, 3521, 3630, 3687
Zero-point energy: 7.019 eV
Entropy at 298.15 K (vibrations below 60 cm^-1 counted as 60): 527.8 J/(mol K)
Rotational constants (GHz): 0.562, 0.379, 0.250

**CC(C)(C)c1cc2c(NO)ccc(S(C)(=O)=O)c2cn1, C14H18N2O3S**

38
C14H18N2O3S
H 0.1633 -2.8042 -2.5564
H -2.1552 -1.4562 0.5966
O 2.1955 3.8451 1.6091
H -2.4232 -2.8576 3.9446
H 1.8413 -2.3274 -2.2638
H 2.5851 0.0558 -2.7574
N 1.9057 2.6841 0.8515
H -0.8983 1.4299 4.2651
H -1.5015 -1.1152 -3.4600
H -0.4054 -0.7947 -4.8150
C 0.7263 0.6437 -0.7099
O -3.5192 -0.8177 2.3553
H -0.8115 -2.1110 4.1592
C -1.6619 -2.2246 3.4933
C 0.2889 0.9017 0.6098
C -0.7539 0.1080 1.1354
H 1.5536 1.2011 -1.1200
C 0.1283 -0.3412 -1.4587
C 0.5428 -0.6948 -2.8758
H 1.6543 3.0128 -0.0724
H 0.8768 2.8934 3.3127
O -2.6550 -0.0888 4.5653
C 0.8655 1.9297 1.4202
C -1.3156 -0.8626 0.2611
N -0.9023 -1.0814 -0.9641
C 0.4429 2.1105 2.7129
H 1.9519 -0.1238 -4.3907
H 3.1246 3.7355 1.8259
C -0.6665 -0.5046 -3.7966
C 0.9724 -2.1649 -2.9031
S -2.4245 -0.6462 3.2653
H 1.2373 -2.4541 -3.9208
H -1.3588 -2.6243 2.5294
C -0.5675 1.2876 3.2466
C -1.1650 0.3162 2.4856
H -0.9846 0.5388 -3.8084
C 1.6932 0.1727 -3.3744
H 1.4202 1.2287 -3.3974

Harmonic vibrations (cm^-1): 38, 44, 59, 86, 109, 111, 151, 165, 180, 208, 214, 225, 246, 256, 267, 283, 314, 319, 326, 334, 338, 355, 371, 397, 409, 444, 448, 494, 513, 533, 542, 555, 596, 618, 644, 691, 720, 744, 779, 806, 823, 842, 876, 887, 915, 950, 955, 958, 965, 971, 977, 982, 995, 1039, 1052, 1052, 1096, 1123, 1174, 1182, 1216, 1246, 1252, 1264, 1296, 1326, 1346, 1353, 1360, 1380, 1393, 1398, 1400, 1418, 1426, 1451, 1460, 1464, 1479, 1483, 1493, 1497, 1499, 1506, 1513, 1515, 1533, 1617, 1634, 1665, 3026, 3029, 3033, 3059, 3100, 3103, 3104, 3110, 3131, 3134, 3164, 3176, 3194, 3211, 3219, 3238, 3518, 3822
Zero-point energy: 8.369 eV
Entropy at 298.15 K (vibrations below 60 cm^-1 counted as 60): 591.2 J/(mol K)
Rotational constants (GHz): 0.416, 0.223, 0.155

**CC(C)(C)c1cc2c(cc1N)CCC2, C13H19N**

33
C13H19N
C 1.7834 -0.3432 -1.1729
H -2.6990 1.0398 3.0512
C 1.6884 0.2328 -2.5933
H -1.9547 -1.8632 2.6216
C -2.3651 -1.5211 1.6672
H -4.2148 -0.6281 1.0146
H -2.6210 -2.4070 1.0869
H 1.0154 -2.2789 -1.8252
C 1.8931 -1.8620 -1.3321
H -4.1703 -0.8748 2.7592
C -0.9422 1.7186 0.6327
C -3.5719 -0.5922 1.8950
C 3.0826 0.1006 -0.4821
C -1.7290 0.7176 1.1686
H 0.7133 3.3522 -0.1958
H 2.7628 -2.0869 -1.9502
H 3.1693 1.1765 -0.3408
C -2.9708 0.8201 2.0149
H -3.6535 1.6018 1.6842
C -1.3843 -0.6132 0.9699
H 3.9419 -0.2169 -1.0749
H -1.2009 2.7620 0.7761
H 1.5818 1.3135 -2.6108
N 0.8914 2.4905 -0.6865
C 0.1973 1.4063 -0.1181
H 1.8799 2.3518 -0.7936
C -0.2570 -0.9299 0.2291
H 3.1572 -0.3604 0.5028
H 0.8218 -0.1891 -3.1030
H 2.5803 -0.0380 -3.1611
C 0.5590 0.0564 -0.3410
H 2.0277 -2.3648 -0.3744
H -0.0121 -1.9710 0.0821

Harmonic vibrations (cm^-1): 71, 82, 133, 164, 187, 205, 224, 232, 268, 278, 316, 322, 347, 359, 379, 411, 419, 463, 493, 495, 592, 613, 620, 682, 698, 748, 767, 800, 854, 868, 884, 890, 909, 927, 944, 952, 967, 1010, 1042, 1055, 1056, 1064, 1103, 1149, 1164, 1193, 1222, 1227, 1240, 1247, 1283, 1296, 1307, 1310, 1325, 1344, 1364, 1401, 1407, 1432, 1459, 1485, 1487, 1490, 1491, 1502, 1508, 1510, 1515, 1532, 1539, 1620, 1662, 1676, 3022, 3026, 3030, 3032, 3037, 3052, 3087, 3090, 3101, 3103, 3109, 3111, 3114, 3117, 3147, 3151, 3209, 3569, 3678
Zero-point energy: 8.001 eV
Entropy at 298.15 K (vibrations below 60 cm^-1 counted as 60): 472.1 J/(mol K)
Rotational constants (GHz): 1.357, 0.452, 0.370

**CC(C)(C)c1cc2nc(CCO)nnc2c(N)n1, C12H17N5O**

35
C12H17N5O
H -0.8652 -4.2735 0.8166
H 0.5462 1.6051 -4.3940
H 2.0449 0.3478 -3.2374
N 0.3374 3.0633 0.2560
H -0.3051 -1.8492 3.5655
C -0.8956 -2.2452 1.5160
C -0.1032 -2.5784 2.7841
H 1.9396 2.3684 -5.1602
N -0.7852 0.1202 2.0118
N 0.8497 1.1414 -1.6625
C -0.5158 1.3757 1.7404
H 0.9686 -2.5828 2.5817
C 1.5872 1.9060 -4.2407
O 2.4083 0.7778 -4.0187
H -2.6408 -1.5498 2.6014
H 2.7110 3.1836 -2.9336
H 0.4750 -3.3101 0.2016
H -1.0939 2.0497 3.5623
C 0.0562 1.7692 0.4790
H -1.1511 -3.1040 -0.4688
H 1.1509 3.8409 -3.3821
N 0.8491 3.4086 -0.8925
N -0.7927 2.3313 2.6495
C 0.0081 -0.5647 -0.1641
C 1.0825 2.4297 -1.8191
H 0.2026 -1.3302 -0.8972
H -2.6738 -3.2711 2.1830
C 0.3125 0.7743 -0.4748
C -0.5872 -3.2870 0.4462
C -0.5291 -0.8395 1.0730
C 1.6661 2.9184 -3.1108
H -0.4923 3.2718 2.4726
H -0.3869 -3.5679 3.1440
C -2.3948 -2.2774 1.8311
H -2.9830 -2.0523 0.9406

Harmonic vibrations (cm^-1): 26, 40, 71, 84, 103, 136, 166, 194, 208, 230, 244, 251, 268, 279, 295, 320, 327, 329, 350, 391, 419, 444, 463, 494, 523, 562, 567, 581, 597, 634, 653, 709, 726, 754, 780, 828, 841, 868, 885, 939, 951, 956, 963, 966, 1020, 1043, 1050, 1058, 1075, 1087, 1105, 1178, 1187, 1215, 1234, 1245, 1262, 1279, 1293, 1310, 1384, 1392, 1397, 1402, 1415, 1424, 1442, 1453, 1461, 1478, 1483, 1489, 1497, 1499, 1506, 1512, 1512, 1532, 1557, 1605, 1636, 1661, 3016, 3031, 3031, 3035, 3047, 3095, 3103, 3105, 3108, 3110, 3113, 3132, 3135, 3235, 3609, 3751, 3775
Zero-point energy: 7.887 eV
Entropy at 298.15 K (vibrations below 60 cm^-1 counted as 60): 550.5 J/(mol K)
Rotational constants (GHz): 0.702, 0.258, 0.198